**Reaction energies (computed, isolated molecules, 298.15 K, ±0.6 kcal/mol)**

| reaction | reaction enthalpy (kcal/mol) | Gibbs energy of reaction (kcal/mol) |
| --- | --- | --- |
| NCN1CCC(CO)CC1 + methane (C) = CC1CCN(CN)CC1 + methanol (CO) | 5.4 | 3.6 |
| NCN1CCC(CO)CC1 = C=C1CCN(CN)CC1 + water (O) | 7.1 | -3.9 |
| NCN1CCC(CO)CC1 = NCN1CCC(C=O)CC1 + hydrogen ([H][H]) | 17.2 | 8.5 |
| NCN1CCC(CO)CC1 + chlorine (ClCl) = NCN1CCC(Cl)(CO)CC1 + hydrogen chloride (Cl) | -33.3 | -31.9 |
| NCN1CCC(CO)CC1 + chlorine (ClCl) = NCN1CCC(CO)CC1Cl + hydrogen chloride (Cl) | -36.4 | -35.6 |